Calculated positions (Å), relaxed molecules. Atoms in no particular order

atom x y z
H1 -1.427 -0.784 1.404
C2 1.011 1.072 -0.053
H3 0.843 2.682 3.442
H4 2.792 3.950 2.804
C5 -0.022 -1.814 0.200
C6 -0.975 -2.062 -2.099
C7 1.853 2.127 0.260
H8 1.061 0.624 -1.037
H9 -2.363 0.665 -0.446
C10 0.097 0.577 0.878
H11 -2.498 -0.521 -2.536
C12 -1.827 -3.183 -2.518
H13 0.525 -3.353 -1.114
C14 -0.083 -2.470 -0.957
H15 2.551 2.501 -0.478
H16 -3.150 -4.911 -3.154
C17 0.896 2.230 2.460
H18 -0.341 -1.816 -2.959
C19 0.056 1.171 2.134
N20 2.613 3.824 1.821
C21 1.807 2.720 1.525
H22 -0.643 0.805 2.875
C23 -1.738 -0.205 -0.607
C24 -1.809 -0.853 -1.769
H25 0.652 -2.162 0.974
C26 -0.817 -0.580 0.518
C27 -2.530 -4.102 -2.857
H28 3.467 3.864 1.290

Bonds of each atom but hydrogen, with their lengths:
C2: C7 1.386, H8 1.082, C10 1.395
C5: C14 1.331, H25 1.084, C26 1.502
C6: C12 1.469, C14 1.505, H18 1.096, C24 1.505
C7: C2 1.386, H15 1.082, C21 1.398
C10: C2 1.395, C19 1.390, C26 1.518
C12: C6 1.469, C27 1.206
C14: C5 1.331, C6 1.505, H13 1.084
C17: H3 1.082, C19 1.390, C21 1.394
C19: C10 1.390, C17 1.390, H22 1.082
N20: H4 1.007, C21 1.399, H28 1.006
C21: C7 1.398, C17 1.394, N20 1.399
C23: H9 1.083, C24 1.332, C26 1.501
C24: C6 1.505, H11 1.083, C23 1.332
C26: H1 1.095, C5 1.502, C10 1.518, C23 1.501
C27: C12 1.206, H16 1.062

Double bonds: C5=C14, C23=C24
Triple bond: C12#C27
Aromatic bonds: C2:C7, C2:C10, C7:C21, C10:C19, C17:C19, C17:C21

SMILES: C#C[C@H]1C=C[C@H](c2ccc(N)cc2)C=C1

Atoms in the order of the SMILES: C27, C12, C6, C24, C23, C26, C10, C19, C17, C21, N20, C7, C2, C5, C14


atom x y z
H1 0.409 1.217 -1.897
O2 1.034 -1.330 -2.290
H3 1.961 1.339 1.339
C4 -0.567 -3.045 1.676
N5 0.433 1.919 0.043
H6 -1.628 1.548 0.423
H7 1.791 0.686 -0.905
H8 -1.263 2.577 -0.977
C9 0.729 0.919 -0.902
H10 -1.521 -2.463 -1.323
H11 0.354 0.777 1.839
O12 0.012 -0.320 -0.565
H13 -0.066 -3.440 -1.470
C14 0.284 -1.361 -1.347
H15 -1.073 3.215 0.659
H16 0.799 2.487 2.011
C17 -0.544 -2.833 0.492
C18 -0.504 -2.594 -0.947
C19 0.906 1.605 1.382
H20 -0.589 -3.230 2.721
C21 -0.961 2.328 0.040

Bonds of each atom but hydrogen, with their lengths:
O2: C14 1.205
C4: C17 1.203, H20 1.061
N5: C9 1.407, C19 1.454, C21 1.453
C9: H1 1.087, N5 1.407, H7 1.087, O12 1.471
O12: C9 1.471, C14 1.330
C14: O2 1.205, O12 1.330, C18 1.517
C17: C4 1.203, C18 1.459
C18: H10 1.092, H13 1.087, C14 1.517, C17 1.459
C19: H3 1.089, N5 1.454, H11 1.095, H16 1.089
C21: N5 1.453, H6 1.095, H8 1.090, H15 1.087

Double bond: O2=C14
Triple bond: C4#C17

SMILES: C#CCC(=O)OCN(C)C

Atoms in the order of the SMILES: C4, C17, C18, C14, O2, O12, C9, N5, C21, C19